## Electron affinities of radicals (computed, isolated molecules, 298.15 K, machine-learned potential, ±2 kJ/mol)

radical: anion | electron affinity (kJ/mol)
CC(=O)COc1c([O])c[nH]c1Cl: CC(=O)COc1c([O-])c[nH]c1Cl | 203.8
CC(=O)COC1=C(Cl)[N]C=C1O: CC(=O)COc1c(O)c[n-]c1Cl | 222.9
[CH2]C(=O)COc1c(O)c[nH]c1Cl: [CH2-]C(=O)COc1c(O)c[nH]c1Cl | 237.3
CC(=O)[CH]Oc1c(O)c[nH]c1Cl: CC(=O)[CH-]Oc1c(O)c[nH]c1Cl | 241.4